# Electron affinities of radicals (calculated, isolated molecules, 298.15 K, ±2 kJ/mol)

radical: anion | electron affinity (kJ/mol)
COC(=O)CC(=O)OCC[NH]: COC(=O)CC(=O)OCC[NH-] | 110.3
CC(=O)NCNC(=O)[C](N)O: CC(=O)NCNC(=O)[C-](N)O | 121.0
COc1cc2cccc([NH])c2[nH]1: COc1cc2cccc([NH-])c2[nH]1 | 147.3
C[N]C(N)c1ncn[nH]1: C[N-]C(N)c1ncn[nH]1 | 167.3
C=CO[C](C=C)C(N)=O: C=CO[C-](C=C)C(N)=O | 167.6
CNC([NH])c1ncn[nH]1: CNC([NH-])c1ncn[nH]1 | 176.1
CC(=O)NCNC(=O)C([NH])O: CC(=O)NCNC(=O)C([NH-])O | 200.3
CCc1cc([S])n[nH]1: CCc1cc([S-])n[nH]1 | 200.9
[CH2]C(=O)NCNC(=O)C(N)O: [CH2-]C(=O)NCNC(=O)C(N)O | 201.5
COC1=Cc2cccc(N)c2[N]1: COc1cc2cccc(N)c2[n-]1 | 213.9
[CH2]C(=O)OCN(C)C(=O)CC(F)(F)F: [CH2-]C(=O)OCN(C)C(=O)CC(F)(F)F | 238.9
CCC1=CC(S)=N[N]1: CCc1cc(S)n[n-]1 | 264.1
CC(=O)OCN(C)C(=O)[CH]C(F)(F)F: CC(=O)OCN(C)C(=O)[CH-]C(F)(F)F | 273.4
COC(=O)[CH]C(=O)OCCN: COC(=O)[CH-]C(=O)OCCN | 278.8
CC(=O)NCNC(=O)C(N)[O]: CC(=O)NCNC(=O)C(N)[O-] | 281.8
CC(=O)[N]CNC(=O)C(N)O: CC(=O)[N-]CNC(=O)C(N)O | 304.6
C=COC(C=C)C([NH])=O: C=COC(C=C)C([NH-])=O | 310.4
CC(=O)NC[N]C(=O)C(N)O: CC(=O)NC[N-]C(=O)C(N)O | 339.5
CNC(N)C1=NC=N[N]1: CNC(N)c1ncn[n-]1 | 346.6